Dissociation curves of O=C[C@@H]1N[C@@H]1Cl and c1ccccc1, H···C, computed (isolated molecules, molecules kept rigid in the shapes that they have in contact, zero with the same shapes far apart, ±0.1 kcal/mol):

distance (Å),energy (kcal/mol)
2.17,-3.4
2.37,-5.7
2.57,-6.2
2.77,-5.8
2.97,-5.2
3.27,-4.1
3.57,-3.2
4.07,-2.1
4.57,-1.4
5.57,-0.6
6.57,-0.3
8.57,-0.1